# Conformers (calculated, isolated molecules, atoms numbered as in the SMILES, hydrogens last, ±0.1 kcal/mol)

## C1CC[C@@H]2[C@@H]3NCCCC[C@H]3S[C@H]2CC1

| conformer | shape | relative energy (kcal/mol) |
| --- | --- | --- |
| 1 | differs in other angles | 0.00 |
| 2 | differs in other angles | 0.78 |
| 3 | differs in other angles | 2.89 |

## C1CC[C@@H]2[C@H]3NCCCC[C@@H]3S[C@@H]2CC1

| conformer | shape | relative energy (kcal/mol) |
| --- | --- | --- |
| 1 | differs in other angles | 0.00 |
| 2 | differs in other angles | 0.52 |
| 3 | differs in other angles | 2.46 |
| 4 | differs in other angles | 3.28 |
| 5 | differs in other angles | 3.70 |

## COC(CC(F)F)(OC)C1CC1

| conformer | shape | relative energy (kcal/mol) |
| --- | --- | --- |
| 1 | C1-O2-C3-C4 57°; O2-C3-C4-C5 -178°; C3-C4-C5-F6 -75°; O2-C3-O8-C9 -62°; O2-C3-C10-C11 26° | 0.00 |
| 2 | C1-O2-C3-C4 -177°; O2-C3-C4-C5 -19°; C3-C4-C5-F6 -73°; O2-C3-O8-C9 59°; O2-C3-C10-C11 167° | 2.05 |
| 3 | C1-O2-C3-C4 -178°; O2-C3-C4-C5 78°; C3-C4-C5-F6 73°; O2-C3-O8-C9 57°; O2-C3-C10-C11 164° | 3.17 |
| 4 | C1-O2-C3-C4 52°; O2-C3-C4-C5 67°; C3-C4-C5-F6 -72°; O2-C3-O8-C9 -41°; O2-C3-C10-C11 -170° | 3.78 |
| 5 | C1-O2-C3-C4 59°; O2-C3-C4-C5 -95°; C3-C4-C5-F6 -88°; O2-C3-O8-C9 -64°; O2-C3-C10-C11 -101° | 4.45 |